Computed reaction enthalpies from bond strengths (isolated molecules, 298.15 K, bond dissociation enthalpies in kcal/mol, machine-learned potential, ±0.5 kcal/mol)

O=CC=CC(O)c1ccco1 + Br (hydrogen bromide) -> O=C(Br)C=CC(O)c1ccco1 + [H][H] (hydrogen): ΔH 4.3 kcal/mol
  broken: C-H in O=CC=CC(O)c1ccco1 90.9, Br-H in Br (hydrogen bromide) 87.2
  formed: C-Br in O=C(Br)C=CC(O)c1ccco1 69.7, H-H in [H][H] (hydrogen) 104.1